Conformers of CS[C@]1(C(=O)[C@H]2C[C@@H](N[C@H](O)NN)[C@@H](C)O2)CCOS1 (computed, isolated molecules, atoms numbered as in the SMILES, hydrogens last, from a machine-learned potential, ±0.4 kJ/mol)

| conformer | shape | energy above the lowest (kJ/mol) |
| --- | --- | --- |
| 1 | C1-S2-C3-C4 51°; S2-C3-C4-O5 -120°; C3-C4-C6-C7 129°; C7-C8-N9-C10 -85°; C8-N9-C10-O11 48° | 0.0 |
| 2 | C1-S2-C3-C4 54°; S2-C3-C4-O5 -120°; C3-C4-C6-C7 132°; C7-C8-N9-C10 -152°; C8-N9-C10-O11 -67° | 6.6 |
| 3 | C1-S2-C3-C4 -179°; S2-C3-C4-O5 -129°; C3-C4-C6-C7 135°; C7-C8-N9-C10 -171°; C8-N9-C10-O11 -169° | 8.4 |
| 4 | C1-S2-C3-C4 50°; S2-C3-C4-O5 -119°; C3-C4-C6-C7 127°; C7-C8-N9-C10 -62°; C8-N9-C10-O11 -54° | 15.1 |
| 5 | C1-S2-C3-C4 -70°; S2-C3-C4-O5 92°; C3-C4-C6-C7 159°; C7-C8-N9-C10 -67°; C8-N9-C10-O11 -65° | 17.4 |